## Calculated conformers (isolated molecules, atoms numbered as in the SMILES, hydrogens last, ±0.1 kcal/mol)

### C/N=C(\Cc1ccc(C#N)cc1)C(F)(F)F

conformer	shape	ΔE (kcal/mol)
1	N2-C3-C4-C5 -63°; C3-C4-C5-C6 136°; N2-C3-C13-F14 -121°	0.00
2	N2-C3-C4-C5 -64°; C3-C4-C5-C6 -36°; N2-C3-C13-F14 123°	0.03

### C/N=C(\Cc1ccc(C#N)cc1)C(F)F

conformer	shape	ΔE (kcal/mol)
1	N2-C3-C4-C5 63°; C3-C4-C5-C6 47°; N2-C3-C13-F14 122°	0.00
2	N2-C3-C4-C5 63°; C3-C4-C5-C6 45°; N2-C3-C13-F14 -121°	0.02
3	N2-C3-C4-C5 -115°; C3-C4-C5-C6 -108°; N2-C3-C13-F14 -133°	1.92

### C/N=C(/Cc1ccc(C#N)cc1)C1CC1

conformer	shape	ΔE (kcal/mol)
1	N2-C3-C4-C5 96°; C3-C4-C5-C6 134°; N2-C3-C13-C14 -163°	0.00
2	N2-C3-C4-C5 104°; C3-C4-C5-C6 128°; N2-C3-C13-C14 180°	0.35
3	N2-C3-C4-C5 -112°; C3-C4-C5-C6 63°; N2-C3-C13-C14 -78°	1.15
4	N2-C3-C4-C5 114°; C3-C4-C5-C6 109°; N2-C3-C13-C14 133°	1.16

### C/N=C(\Cc1ccc(C#N)cc1)C1CC1

conformer	shape	ΔE (kcal/mol)
1	N2-C3-C4-C5 108°; C3-C4-C5-C6 143°; N2-C3-C13-C14 -29°	0.00
2	N2-C3-C4-C5 109°; C3-C4-C5-C6 -42°; N2-C3-C13-C14 -34°	0.01
3	N2-C3-C4-C5 71°; C3-C4-C5-C6 37°; N2-C3-C13-C14 -44°	0.44
4	N2-C3-C4-C5 -81°; C3-C4-C5-C6 -65°; N2-C3-C13-C14 -16°	0.54
5	N2-C3-C4-C5 70°; C3-C4-C5-C6 -161°; N2-C3-C13-C14 143°	0.64

### C/N=C(/Cc1ccc(C#N)cc1)C1CCC1

conformer	shape	ΔE (kcal/mol)
1	N2-C3-C4-C5 113°; C3-C4-C5-C6 125°; N2-C3-C13-C14 170°	0.00
2	N2-C3-C4-C5 102°; C3-C4-C5-C6 127°; N2-C3-C13-C14 171°	0.06
3	N2-C3-C4-C5 108°; C3-C4-C5-C6 129°; N2-C3-C13-C14 -179°	1.04

### C/N=C(\Cc1ccc(C#N)cc1)C1CCC1

conformer	shape	ΔE (kcal/mol)
1	N2-C3-C4-C5 107°; C3-C4-C5-C6 123°; N2-C3-C13-C14 113°	0.00
2	N2-C3-C4-C5 94°; C3-C4-C5-C6 142°; N2-C3-C13-C14 -112°	0.13
3	N2-C3-C4-C5 -125°; C3-C4-C5-C6 70°; N2-C3-C13-C14 -17°	0.16
4	N2-C3-C4-C5 119°; C3-C4-C5-C6 117°; N2-C3-C13-C14 9°	0.16
5	N2-C3-C4-C5 122°; C3-C4-C5-C6 114°; N2-C3-C13-C14 17°	0.17